Conformers, computed (isolated molecules, atoms numbered as in the SMILES, hydrogens last, ±0.004 eV):

OCc1cccnc1C1CC1:

conformer: shape | ΔE (eV)
- 1: H12-O1-C2-C3 -177°; O1-C2-C3-C4 0°; N7-C8-C9-C10 34° | 0.000
- 2: H12-O1-C2-C3 -70°; O1-C2-C3-C4 -8°; N7-C8-C9-C10 36° | 0.003
- 3: H12-O1-C2-C3 -179°; O1-C2-C3-C4 -108°; N7-C8-C9-C10 26° | 0.027
- 4: H12-O1-C2-C3 46°; O1-C2-C3-C4 -97°; N7-C8-C9-C10 -132° | 0.190

CC(C)C[C@H](O)[C@@H](O)c1ccco1:

- 1: C1-C2-C4-C5 176°; C2-C4-C5-O6 -56°; C4-C5-O6-H24 -166°; C4-C5-C7-O8 173°; C5-C7-O8-H26 82°; hydrogen bond O6-H···O8 2.19 Å | 0.000
- 2: C1-C2-C4-C5 -61°; C2-C4-C5-O6 -55°; C4-C5-O6-H24 -78°; C4-C5-C7-O8 67°; C5-C7-O8-H26 166°; hydrogen bond O6-H···O8 2.24 Å | 0.055
- 3: C1-C2-C4-C5 74°; C2-C4-C5-O6 -149°; C4-C5-O6-H24 -172°; C4-C5-C7-O8 179°; C5-C7-O8-H26 -178°; hydrogen bond O6-H···O8 2.23 Å | 0.058
- 4: C1-C2-C4-C5 -63°; C2-C4-C5-O6 74°; C4-C5-O6-H24 -170°; C4-C5-C7-O8 178°; C5-C7-O8-H26 79°; hydrogen bond O6-H···O8 2.21 Å | 0.080

COC/N=C/CO:

- 1: C1-O2-C3-N4 -178°; O2-C3-N4-C5 0°; N4-C5-C6-O7 0°; C5-C6-O7-H16 0°; hydrogen bond O7-H···N4 2.03 Å | 0.000
- 2: C1-O2-C3-N4 -84°; O2-C3-N4-C5 -8°; N4-C5-C6-O7 0°; C5-C6-O7-H16 0°; hydrogen bond O7-H···N4 2.03 Å | 0.001
- 3: C1-O2-C3-N4 69°; O2-C3-N4-C5 126°; N4-C5-C6-O7 0°; C5-C6-O7-H16 0°; hydrogen bond O7-H···N4 2.04 Å | 0.052
- 4: C1-O2-C3-N4 177°; O2-C3-N4-C5 125°; N4-C5-C6-O7 0°; C5-C6-O7-H16 1°; hydrogen bond O7-H···N4 2.04 Å | 0.132

COC/N=C\CO:

- 1: C1-O2-C3-N4 70°; O2-C3-N4-C5 49°; N4-C5-C6-O7 21°; C5-C6-O7-H16 -64°; hydrogen bond O7-H···O2 1.83 Å | 0.000
- 2: C1-O2-C3-N4 68°; O2-C3-N4-C5 69°; N4-C5-C6-O7 -78°; C5-C6-O7-H16 62°; hydrogen bond O7-H···O2 1.93 Å | 0.035
- 3: C1-O2-C3-N4 -72°; O2-C3-N4-C5 -37°; N4-C5-C6-O7 -164°; C5-C6-O7-H16 179° | 0.058
- 4: C1-O2-C3-N4 -174°; O2-C3-N4-C5 -52°; N4-C5-C6-O7 89°; C5-C6-O7-H16 -64°; hydrogen bond O7-H···O2 2.02 Å | 0.063
- 5: C1-O2-C3-N4 67°; O2-C3-N4-C5 153°; N4-C5-C6-O7 50°; C5-C6-O7-H16 64° | 0.103

C=C[C@H](O/C=C\C(F)F)c1ccc(C)cc1:

- 1: C1-C2-C3-O4 131°; C2-C3-O4-C5 169°; C3-O4-C5-C6 168°; C5-C6-C7-F8 122°; C2-C3-C10-C11 -94° | 0.000
- 2: C1-C2-C3-O4 -122°; C2-C3-O4-C5 173°; C3-O4-C5-C6 174°; C5-C6-C7-F8 121°; C2-C3-C10-C11 -93° | 0.016
- 3: C1-C2-C3-O4 -122°; C2-C3-O4-C5 174°; C3-O4-C5-C6 -179°; C5-C6-C7-F8 -119°; C2-C3-C10-C11 -96° | 0.016
- 4: C1-C2-C3-O4 -122°; C2-C3-O4-C5 174°; C3-O4-C5-C6 -174°; C5-C6-C7-F8 127°; C2-C3-C10-C11 -99° | 0.017
- 5: C1-C2-C3-O4 5°; C2-C3-O4-C5 78°; C3-O4-C5-C6 -170°; C5-C6-C7-F8 -125°; C2-C3-C10-C11 -123° | 0.024

C=CC/C(=N\CC#N)OC:

- 1: C1-C2-C3-C4 -125°; C2-C3-C4-N5 84°; C4-N5-C6-C7 75°; C3-C4-O9-C10 177° | 0.000
- 2: C1-C2-C3-C4 116°; C2-C3-C4-N5 -118°; C4-N5-C6-C7 70°; C3-C4-O9-C10 -179° | 0.028
- 3: C1-C2-C3-C4 125°; C2-C3-C4-N5 -72°; C4-N5-C6-C7 103°; C3-C4-O9-C10 -177° | 0.040
- 4: C1-C2-C3-C4 122°; C2-C3-C4-N5 -83°; C4-N5-C6-C7 -177°; C3-C4-O9-C10 -177° | 0.045
- 5: C1-C2-C3-C4 115°; C2-C3-C4-N5 89°; C4-N5-C6-C7 80°; C3-C4-O9-C10 178° | 0.052